Calculated conformers (gas phase, atoms numbered as in the SMILES, hydrogens last, from a machine-learned potential, ±0.4 kJ/mol)

[SiH3]c1nccc([C@@H]2CO2)n1

{"conformer": "1", "shape": "C5-C6-C7-C8 55°", "relative_energy_kj_per_mol": 0.00}
{"conformer": "2", "shape": "C5-C6-C7-C8 55°", "relative_energy_kj_per_mol": 0.04}
{"conformer": "3", "shape": "C5-C6-C7-C8 55°", "relative_energy_kj_per_mol": 0.04}

ClCC/N=C/Oc1ccccc1

{"conformer": "1", "shape": "Cl1-C2-C3-N4 67°; C2-C3-N4-C5 -116°; N4-C5-O6-C7 -8°; C5-O6-C7-C8 -68°", "relative_energy_kj_per_mol": 0.00}
{"conformer": "2", "shape": "Cl1-C2-C3-N4 69°; C2-C3-N4-C5 -111°; N4-C5-O6-C7 -4°; C5-O6-C7-C8 112°", "relative_energy_kj_per_mol": 0.17}
{"conformer": "3", "shape": "Cl1-C2-C3-N4 -180°; C2-C3-N4-C5 -178°; N4-C5-O6-C7 0°; C5-O6-C7-C8 -95°", "relative_energy_kj_per_mol": 9.76}
{"conformer": "4", "shape": "Cl1-C2-C3-N4 -180°; C2-C3-N4-C5 -179°; N4-C5-O6-C7 -2°; C5-O6-C7-C8 -76°", "relative_energy_kj_per_mol": 9.91}